Computed bond strengths (gas phase, 298.15 K, machine-learned potential, ±0.5 kcal/mol)

**NCCC(Cl)Cl**

{"bond": "C-Cl", "radicals_formed": "NCC[CH]Cl + chlorine atom ([Cl])", "bond_dissociation_enthalpy_kcal_per_mol": 80.3}
{"bond": "C-C", "radicals_formed": "[CH2]N + [CH2]C(Cl)Cl", "bond_dissociation_enthalpy_kcal_per_mol": 84.3}
{"bond": "C-N", "radicals_formed": "amino radical ([NH2]) + [CH2]CC(Cl)Cl", "bond_dissociation_enthalpy_kcal_per_mol": 86.7}
{"bond": "C-C", "radicals_formed": "[CH2]CN + Cl[CH]Cl", "bond_dissociation_enthalpy_kcal_per_mol": 89.1}
{"bond": "C-H", "radicals_formed": "N[CH]CC(Cl)Cl + hydrogen atom ([H])", "bond_dissociation_enthalpy_kcal_per_mol": 92.0}
{"bond": "C-H", "radicals_formed": "NCC[C](Cl)Cl + hydrogen atom ([H])", "bond_dissociation_enthalpy_kcal_per_mol": 95.8}
{"bond": "N-H", "radicals_formed": "[NH]CCC(Cl)Cl + hydrogen atom ([H])", "bond_dissociation_enthalpy_kcal_per_mol": 99.8}
{"bond": "C-H", "radicals_formed": "NC[CH]C(Cl)Cl + hydrogen atom ([H])", "bond_dissociation_enthalpy_kcal_per_mol": 99.9}

**[SiH3]C1=NNCC1**

{"bond": "C-H", "radicals_formed": "[SiH3]C1=NNC[CH]1 + hydrogen atom ([H])", "bond_dissociation_enthalpy_kcal_per_mol": 81.7}
{"bond": "N-H", "radicals_formed": "[SiH3]C1=N[N]CC1 + hydrogen atom ([H])", "bond_dissociation_enthalpy_kcal_per_mol": 87.1}
{"bond": "C-H", "radicals_formed": "[SiH3]C1=NN[CH]C1 + hydrogen atom ([H])", "bond_dissociation_enthalpy_kcal_per_mol": 89.5}
{"bond": "Si-H", "radicals_formed": "[SiH2]C1=NNCC1 + hydrogen atom ([H])", "bond_dissociation_enthalpy_kcal_per_mol": 89.8}
{"bond": "C-Si", "radicals_formed": "[SiH3] + [C]1=NNCC1", "bond_dissociation_enthalpy_kcal_per_mol": 98.7}

**CP(C)C(CC#N)c1ccccc1**

{"bond": "C-P", "radicals_formed": "C[P]C + N#CC[CH]c1ccccc1", "bond_dissociation_enthalpy_kcal_per_mol": 61.8}
{"bond": "C-C", "radicals_formed": "CP(C)[CH]c1ccccc1 + [CH2]C#N", "bond_dissociation_enthalpy_kcal_per_mol": 69.0}
{"bond": "C-P", "radicals_formed": "methyl radical ([CH3]) + C[P]C(CC#N)c1ccccc1", "bond_dissociation_enthalpy_kcal_per_mol": 74.6}
{"bond": "C-H", "radicals_formed": "CP(C)[C](CC#N)c1ccccc1 + hydrogen atom ([H])", "bond_dissociation_enthalpy_kcal_per_mol": 89.7}
{"bond": "C-H", "radicals_formed": "CP(C)C([CH]C#N)c1ccccc1 + hydrogen atom ([H])", "bond_dissociation_enthalpy_kcal_per_mol": 91.0}
{"bond": "C-H", "radicals_formed": "[CH2]P(C)C(CC#N)c1ccccc1 + hydrogen atom ([H])", "bond_dissociation_enthalpy_kcal_per_mol": 97.9}
{"bond": "C-C", "radicals_formed": "CP(C)[CH]CC#N + phenyl radical ([c]1ccccc1)", "bond_dissociation_enthalpy_kcal_per_mol": 99.4}
{"bond": "C-H", "radicals_formed": "CP(C)C(CC#N)c1[c]cccc1 + hydrogen atom ([H])", "bond_dissociation_enthalpy_kcal_per_mol": 112.2}
{"bond": "C-H", "radicals_formed": "CP(C)C(CC#N)c1c[c]ccc1 + hydrogen atom ([H])", "bond_dissociation_enthalpy_kcal_per_mol": 112.8}
{"bond": "C-H", "radicals_formed": "CP(C)C(CC#N)c1cc[c]cc1 + hydrogen atom ([H])", "bond_dissociation_enthalpy_kcal_per_mol": 113.1}
{"bond": "C-C", "radicals_formed": "[CH2]C(c1ccccc1)P(C)C + [C]#N", "bond_dissociation_enthalpy_kcal_per_mol": 119.3}

**NCc1ccc(N)cn1**

{"bond": "C-N", "radicals_formed": "amino radical ([NH2]) + [CH2]c1ccc(N)cn1", "bond_dissociation_enthalpy_kcal_per_mol": 73.1}
{"bond": "C-H", "radicals_formed": "N[CH]c1ccc(N)cn1 + hydrogen atom ([H])", "bond_dissociation_enthalpy_kcal_per_mol": 77.0}
{"bond": "N-H", "radicals_formed": "[NH]c1ccc(CN)nc1 + hydrogen atom ([H])", "bond_dissociation_enthalpy_kcal_per_mol": 89.8}
{"bond": "C-C", "radicals_formed": "[CH2]N + Nc1cc[c]nc1", "bond_dissociation_enthalpy_kcal_per_mol": 92.3}
{"bond": "N-H", "radicals_formed": "[NH]Cc1ccc(N)cn1 + hydrogen atom ([H])", "bond_dissociation_enthalpy_kcal_per_mol": 99.2}
{"bond": "C-N", "radicals_formed": "NCc1cc[c]cn1 + amino radical ([NH2])", "bond_dissociation_enthalpy_kcal_per_mol": 103.6}
{"bond": "C-H", "radicals_formed": "NCc1ccc(N)[c]n1 + hydrogen atom ([H])", "bond_dissociation_enthalpy_kcal_per_mol": 105.5}
{"bond": "C-H", "radicals_formed": "NCc1c[c]c(N)cn1 + hydrogen atom ([H])", "bond_dissociation_enthalpy_kcal_per_mol": 111.7}
{"bond": "C-H", "radicals_formed": "NCc1[c]cc(N)cn1 + hydrogen atom ([H])", "bond_dissociation_enthalpy_kcal_per_mol": 112.2}

**CC(=O)c1c[nH]c2cc(C(=O)O)ccc12**

{"bond": "C-C", "radicals_formed": "methyl radical ([CH3]) + O=[C]c1c[nH]c2cc(C(=O)O)ccc12", "bond_dissociation_enthalpy_kcal_per_mol": 84.6}
{"bond": "N-H", "radicals_formed": "CC(=O)C1=C[N]c2cc(C(=O)O)ccc21 + hydrogen atom ([H])", "bond_dissociation_enthalpy_kcal_per_mol": 95.3}
{"bond": "C-H", "radicals_formed": "[CH2]C(=O)c1c[nH]c2cc(C(=O)O)ccc12 + hydrogen atom ([H])", "bond_dissociation_enthalpy_kcal_per_mol": 96.7}
{"bond": "C-C", "radicals_formed": "acetyl radical (C[C]=O) + O=C(O)c1ccc2[c]c[nH]c2c1", "bond_dissociation_enthalpy_kcal_per_mol": 107.5}
{"bond": "C-C", "radicals_formed": "CC(=O)c1c[nH]c2c[c]ccc12 + O=[C]O", "bond_dissociation_enthalpy_kcal_per_mol": 108.0}
{"bond": "O-H", "radicals_formed": "CC(=O)c1c[nH]c2cc(C([O])=O)ccc12 + hydrogen atom ([H])", "bond_dissociation_enthalpy_kcal_per_mol": 109.2}
{"bond": "C-O", "radicals_formed": "CC(=O)c1c[nH]c2cc([C]=O)ccc12 + hydroxyl radical ([OH])", "bond_dissociation_enthalpy_kcal_per_mol": 109.5}
{"bond": "C-H", "radicals_formed": "CC(=O)c1c[nH]c2cc(C(=O)O)c[c]c12 + hydrogen atom ([H])", "bond_dissociation_enthalpy_kcal_per_mol": 113.5}
{"bond": "C-H", "radicals_formed": "CC(=O)c1c[nH]c2cc(C(=O)O)[c]cc12 + hydrogen atom ([H])", "bond_dissociation_enthalpy_kcal_per_mol": 114.0}
{"bond": "C-H", "radicals_formed": "CC(=O)c1c[nH]c2[c]c(C(=O)O)ccc12 + hydrogen atom ([H])", "bond_dissociation_enthalpy_kcal_per_mol": 115.7}
{"bond": "C-H", "radicals_formed": "CC(=O)c1[c][nH]c2cc(C(=O)O)ccc12 + hydrogen atom ([H])", "bond_dissociation_enthalpy_kcal_per_mol": 118.8}

**COCC(S)C(=O)NCS**

{"bond": "C-S", "radicals_formed": "[CH2]NC(=O)C(S)COC + sulfanyl radical ([SH])", "bond_dissociation_enthalpy_kcal_per_mol": 68.8}
{"bond": "C-S", "radicals_formed": "COC[CH]C(=O)NCS + sulfanyl radical ([SH])", "bond_dissociation_enthalpy_kcal_per_mol": 69.6}
{"bond": "C-C", "radicals_formed": "[CH2]OC + O=C([CH]S)NCS", "bond_dissociation_enthalpy_kcal_per_mol": 76.3}
{"bond": "C-C", "radicals_formed": "COC[CH]S + O=[C]NCS", "bond_dissociation_enthalpy_kcal_per_mol": 81.9}
{"bond": "C-H", "radicals_formed": "COC[C](S)C(=O)NCS + hydrogen atom ([H])", "bond_dissociation_enthalpy_kcal_per_mol": 83.7}
{"bond": "C-O", "radicals_formed": "methyl radical ([CH3]) + [O]CC(S)C(=O)NCS", "bond_dissociation_enthalpy_kcal_per_mol": 84.4}
{"bond": "C-O", "radicals_formed": "methoxy radical (C[O]) + [CH2]C(S)C(=O)NCS", "bond_dissociation_enthalpy_kcal_per_mol": 86.5}
{"bond": "S-H", "radicals_formed": "COCC([S])C(=O)NCS + hydrogen atom ([H])", "bond_dissociation_enthalpy_kcal_per_mol": 87.2}
{"bond": "S-H", "radicals_formed": "COCC(S)C(=O)NC[S] + hydrogen atom ([H])", "bond_dissociation_enthalpy_kcal_per_mol": 88.3}
{"bond": "C-N", "radicals_formed": "COCC(S)C([NH])=O + [CH2]S", "bond_dissociation_enthalpy_kcal_per_mol": 91.1}
{"bond": "C-H", "radicals_formed": "COCC(S)C(=O)N[CH]S + hydrogen atom ([H])", "bond_dissociation_enthalpy_kcal_per_mol": 92.5}
{"bond": "C-H", "radicals_formed": "CO[CH]C(S)C(=O)NCS + hydrogen atom ([H])", "bond_dissociation_enthalpy_kcal_per_mol": 94.8}
{"bond": "C-H", "radicals_formed": "[CH2]OCC(S)C(=O)NCS + hydrogen atom ([H])", "bond_dissociation_enthalpy_kcal_per_mol": 97.7}
{"bond": "C-N", "radicals_formed": "COCC(S)[C]=O + [NH]CS", "bond_dissociation_enthalpy_kcal_per_mol": 98.0}
{"bond": "N-H", "radicals_formed": "COCC(S)C(=O)[N]CS + hydrogen atom ([H])", "bond_dissociation_enthalpy_kcal_per_mol": 107.9}

**CP(C)c1ccccc1CN**

{"bond": "C-P", "radicals_formed": "methyl radical ([CH3]) + C[P]c1ccccc1CN", "bond_dissociation_enthalpy_kcal_per_mol": 70.0}
{"bond": "C-N", "radicals_formed": "[CH2]c1ccccc1P(C)C + amino radical ([NH2])", "bond_dissociation_enthalpy_kcal_per_mol": 73.3}
{"bond": "C-H", "radicals_formed": "CP(C)c1ccccc1[CH]N + hydrogen atom ([H])", "bond_dissociation_enthalpy_kcal_per_mol": 80.9}
{"bond": "C-P", "radicals_formed": "C[P]C + NCc1[c]cccc1", "bond_dissociation_enthalpy_kcal_per_mol": 84.6}
{"bond": "C-C", "radicals_formed": "CP(C)c1[c]cccc1 + [CH2]N", "bond_dissociation_enthalpy_kcal_per_mol": 93.6}
{"bond": "C-H", "radicals_formed": "[CH2]P(C)c1ccccc1CN + hydrogen atom ([H])", "bond_dissociation_enthalpy_kcal_per_mol": 97.7}
{"bond": "N-H", "radicals_formed": "CP(C)c1ccccc1C[NH] + hydrogen atom ([H])", "bond_dissociation_enthalpy_kcal_per_mol": 100.7}
{"bond": "C-H", "radicals_formed": "CP(C)c1[c]cccc1CN + hydrogen atom ([H])", "bond_dissociation_enthalpy_kcal_per_mol": 110.5}
{"bond": "C-H", "radicals_formed": "CP(C)c1ccc[c]c1CN + hydrogen atom ([H])", "bond_dissociation_enthalpy_kcal_per_mol": 112.1}
{"bond": "C-H", "radicals_formed": "CP(C)c1c[c]ccc1CN + hydrogen atom ([H])", "bond_dissociation_enthalpy_kcal_per_mol": 112.3}
{"bond": "C-H", "radicals_formed": "CP(C)c1cc[c]cc1CN + hydrogen atom ([H])", "bond_dissociation_enthalpy_kcal_per_mol": 112.6}